Bond dissociation enthalpies of COC(CN)=NCC#N, calculated (gas phase, 298.15 K, ±2 kJ/mol)

bond: radicals formed, bond dissociation enthalpy (kJ/mol)
C-O: methyl radical ([CH3]) + N#CCN=C([O])CN, 308
C-O: methoxy radical (C[O]) + N#CCN=[C]CN, 405
C-C: CO[C]=NCC#N + [CH2]N, 368
C-N: [CH2]C(=NCC#N)OC + amino radical ([NH2]), 331
C-N: COC(=[N])CN + [CH2]C#N, 295
C-C: [CH2]N=C(CN)OC + [C]#N, 453
C-H: [CH2]OC(CN)=NCC#N + hydrogen atom ([H]), 418
C-H: COC([CH]N)=NCC#N + hydrogen atom ([H]), 334
N-H: COC(C[NH])=NCC#N + hydrogen atom ([H]), 421
C-H: COC(CN)=N[CH]C#N + hydrogen atom ([H]), 348